**Bond lengths and angles of O=C(NC([N+](=O)[O-])[N+](=O)[O-])c1ccccc1, computed (gas phase, atoms numbered as in the SMILES, hydrogens last)**

bond	length (Å)
O1=C2	1.211
C2-N3	1.393
N3-C4	1.391
C4-N5	1.502
N5=O6	1.212
N5-O7	1.222
C4-N8	1.538
N8=O9	1.212
N8-O10	1.215
C2-C11	1.485
C11:C12	1.394
C12:C13	1.387
C13:C14	1.392
C14:C15	1.390
C15:C16	1.389
C16:C11	1.395

angle	value (degrees)
O1-C2-N3	120.9
O1-C2-C11	123.7
N3-C2-C11	115.4
C2-N3-C4	117.9
N3-C4-N5	109.8
N3-C4-N8	113.4
N5-C4-N8	104.6
C4-N5-O6	117.5
C4-N5-O7	115.2
O6-N5-O7	127.2
C4-N8-O9	117.3
C4-N8-O10	115.0
O9-N8-O10	127.7
C2-C11-C12	117.4